Calculated enthalpies of isomers (gas phase, 298.15 K)

C13H13NS (±0.7 kcal/mol)

isomer: relative enthalpy (kcal/mol)
c1cnc2ccc3c(c2c1)CCCCS3: 0.0
CSc1ncccc1Cc1ccccc1: 5.2
CSc1ccnc(Cc2ccccc2)c1: 6.5
CSc1ccncc1Cc1ccccc1: 8.0
CSc1cnccc1Cc1ccccc1: 8.6
Cc1ccc(C(=N)Cc2cccs2)cc1: 12.6
C/C(=C\c1ccc(N)cc1)c1cccs1: 13.6
Nc1ccc(-c2ccc(C3CC3)s2)cc1: 23.1
c1cc(-c2ccc(C3CCC3)s2)ccn1: 27.5
c1csc(-c2ncccc2C2CCC2)c1: 28.9
Cc1ccc(N2C[C@@H]2c2cccs2)cc1: 35.8
C=CC#Cc1cccc(/C=C/SCN)c1: 67.8

C7H7F3N2O (±0.6 kcal/mol)

FC(F)(F)OCNc1cccnc1: 0.0
NN(c1cccc(O)c1)C(F)(F)F: 16.8
OCCc1ccc(C(F)(F)F)nn1: 22.3
CCOc1cc(C(F)(F)F)cnn1: 23.3
CC#C[C@@](N)(C#N)COC(F)(F)F: 43.9

C4H8Si (±0.2 kcal/mol)

CC#C[SiH2]C: 0.0
C=CC(=C)[SiH3]: 6.7

C9H15P (±0.2 kcal/mol)

C#CC[C@@H]1CC[C@H]1P(C)C: 0.0
C#CC[C@@H]1CC[C@@H]1P(C)C: 1.0

C12H25N3O3S (±0.3 kcal/mol)

CCN1CC[C@@H]([C@@H](NC)NC(=O)OC)S[C@@H]1CCO: 0.0
CCN1CC[C@@H]([C@H](NC)NC(=O)OC)S[C@@H]1CCO: 0.1
CCN1CC[C@@H]([C@H](NC)NC(=O)OC)S[C@H]1CCO: 0.3
CCN1CC[C@@H]([C@@H](NC)NC(=O)OC)S[C@H]1CCO: 1.2

C15H22N2O3S2 (±0.3 kcal/mol)

CS(=O)(=O)c1snnc1CC(=O)[C@H]1C[C@H]2CCCCC[C@H]2C1: 0.0
CS(=O)(=O)c1snnc1CC(=O)C1C[C@@H]2CCCCC[C@H]2C1: 0.7
CS(=O)(=O)c1snnc1CC(=O)[C@@H]1C[C@H]2CCCCC[C@H]2C1: 1.0